Isomers, calculated (isolated molecules, 298.15 K):

**C8H15O3PS (±0.2 kcal/mol)**

isomer: ΔH relative to the lowest isomer listed (kcal/mol)
CP(C)[C@H]1CC[C@H](S(C)(=O)=O)C1=O: 0.0
CP(C)[C@H]1CC[C@@H](S(C)(=O)=O)C1=O: 0.2

**C11H20 (±0.2 kcal/mol)**

C=C[C@H]1CCCC[C@@H]1C(C)C: 0.0
C=C[C@H]1CCCC[C@H]1C(C)C: 1.5

**C17H31N3S3 (±0.3 kcal/mol)**

C1CSC[C@H]2NCC[C@]2(SC[C@H]2CSCN[C@@H]3CNCC[C@H]23)C1: 0.0
C1CSC[C@H]2NCC[C@]2(SC[C@@H]2CSCN[C@H]3CNCC[C@@H]23)C1: 1.0
C1CSC[C@H]2NCC[C@]2(SC[C@H]2CSCN[C@@H]3CNCC[C@@H]23)C1: 4.4
C1CSC[C@H]2NCC[C@]2(SC[C@H]2CSCN[C@H]3CNCC[C@H]23)C1: 5.5

**C8H14O4 (±0.2 kcal/mol)**

C=C(C)[C@H](O)[C@H](O)CC(=O)OC: 0.0
C=C(C)[C@H](O)[C@@H](O)CC(=O)OC: 2.1

**C12H18FN3O2S (±0.8 kcal/mol)**

NN[C@](O)(F)[C@@H]1CC[C@H](OCc2ccncc2)SC1: 0.0
CO[C@@]1(C[C@H](F)c2nnns2)CC[C@H](C(C)=O)CC1: 13.9
CC(C)(C)C[C@](C)(C#CF)n1cnnc1S(C)(=O)=O: 63.5

**C15H17F2NO3S (±0.3 kcal/mol)**

CS(=O)(=O)[C@H]1CCO[C@@H](C#Cc2ccc(C(F)F)cc2N)C1: 0.0
CS(=O)(=O)[C@H]1CCO[C@H](C#Cc2ccc(C(F)F)cc2N)C1: 0.6

**C6H13NOS (±0.4 kcal/mol)**

COCCC(=S)N(C)C: 0.0
CC(C)(C)C/C(S)=N/O: 6.6
COCC(=S)CN(C)C: 19.6

**C9H18O3SSi (±0.2 kcal/mol)**

C=C[C@H](OC(=O)C[S@@](C)=O)[Si](C)(C)C: 0.0
C=C[C@H](OC(=O)C[S@](C)=O)[Si](C)(C)C: 0.8